## Proton affinities (computed, isolated molecules, 298.15 K, ±0.02 eV)

### CCNC(=O)NC[N+](=O)[O-]

ion formed	atom	proton affinity (eV)
CCNC(=[OH+])NC[N+](=O)[O-]	O	9.101

### CN(C)CNC(=O)NCBr

ion formed	atom	proton affinity (eV)
C[NH+](C)CNC(=O)NCBr	N	10.075